# Conformers, computed (isolated molecules, atoms numbered as in the SMILES, hydrogens last, from a machine-learned potential, ±0.1 kcal/mol)

## C#C/C=N/C(=O)CCCl

| conformer | shape | ΔE (kcal/mol) |
| --- | --- | --- |
| 1 | C3-N4-C5-O6 -53°; N4-C5-C7-C8 -46°; C5-C7-C8-Cl9 -60° | 0.00 |
| 2 | C3-N4-C5-O6 -49°; N4-C5-C7-C8 -158°; C5-C7-C8-Cl9 71° | 0.22 |
| 3 | C3-N4-C5-O6 42°; N4-C5-C7-C8 -165°; C5-C7-C8-Cl9 73° | 1.17 |
| 4 | C3-N4-C5-O6 1°; N4-C5-C7-C8 180°; C5-C7-C8-Cl9 -180° | 1.20 |
| 5 | C3-N4-C5-O6 44°; N4-C5-C7-C8 -74°; C5-C7-C8-Cl9 -180° | 1.46 |

## C#C/C=N\C(=O)CCCl

| conformer | shape | ΔE (kcal/mol) |
| --- | --- | --- |
| 1 | C3-N4-C5-O6 -89°; N4-C5-C7-C8 176°; C5-C7-C8-Cl9 179° | 0.00 |
| 2 | C3-N4-C5-O6 -83°; N4-C5-C7-C8 -167°; C5-C7-C8-Cl9 75° | 0.31 |
| 3 | C3-N4-C5-O6 -86°; N4-C5-C7-C8 159°; C5-C7-C8-Cl9 -75° | 0.83 |
| 4 | C3-N4-C5-O6 -63°; N4-C5-C7-C8 -38°; C5-C7-C8-Cl9 -63° | 0.98 |

## C#C/C=N/C(=O)CCF

| conformer | shape | ΔE (kcal/mol) |
| --- | --- | --- |
| 1 | C3-N4-C5-O6 -51°; N4-C5-C7-C8 -46°; C5-C7-C8-F9 -58° | 0.00 |
| 2 | C3-N4-C5-O6 -49°; N4-C5-C7-C8 -157°; C5-C7-C8-F9 70° | 0.06 |
| 3 | C3-N4-C5-O6 -3°; N4-C5-C7-C8 180°; C5-C7-C8-F9 -180° | 1.10 |
| 4 | C3-N4-C5-O6 -45°; N4-C5-C7-C8 78°; C5-C7-C8-F9 -179° | 1.23 |